Computed bonds broken and formed (gas phase, 298.15 K, bond dissociation enthalpies in kJ/mol, machine-learned potential, ±2 kJ/mol):

N=C=NCc1ccncc1 + methane, C -> Cc1ccncc1 + CN=C=N
Broken: C-C in N=C=NCc1ccncc1 395.3, C-H in methane, C 438.0
Formed: C-C in Cc1ccncc1 432.1, C-H in CN=C=N 390.3
ΔH = 833.3 - 822.4 = 10.9 kJ/mol

CC(=O)CCN=C=O + hydrogen, [H][H] -> O=C=NCCC=O + methane, C
Broken: C-C in CC(=O)CCN=C=O 359.5, H-H in hydrogen, [H][H] 435.4
Formed: C-H in O=C=NCCC=O 376.8, C-H in methane, C 438.0
ΔH = 794.9 - 814.8 = -19.9 kJ/mol

CC(C)(C)CN=C=O + bromine, BrBr -> O=C=NCBr + CC(C)(C)Br
Broken: C-C in CC(C)(C)CN=C=O 343.9, Br-Br in bromine, BrBr 192.5
Formed: C-Br in O=C=NCBr 250.6, C-Br in CC(C)(C)Br 297.3
ΔH = 536.4 - 547.9 = -11.5 kJ/mol